## Computed effects of one substituent (isolated molecules, 298.15 K, ±2 kJ/mol)

### Bond dissociation enthalpy

| substituent | molecule | product | bond dissociation enthalpy (kJ/mol) |
| --- | --- | --- | --- |
| dimethylphosphino | CP(C)C1CNC1=O | CP(C)C1C[N]C1=O + [H] | 443 |
| methoxymethyl | COCC1CNC1=O | COCC1C[N]C1=O + [H] | 451 |
| 4-aminophenyl | Nc1ccc(C2CNC2=O)cc1 | Nc1ccc(C2C[N]C2=O)cc1 + [H] | 452 |
| methoxy | COC1CNC1=O | COC1C[N]C1=O + [H] | 452 |
| aminomethyl | NCC1CNC1=O | NCC1C[N]C1=O + [H] | 452 |
| 4-methylphenyl | Cc1ccc(C2CNC2=O)cc1 | Cc1ccc(C2C[N]C2=O)cc1 + [H] | 453 |
| ethyl | CCC1CNC1=O | CCC1C[N]C1=O + [H] | 453 |
| 4-methoxyphenyl | COc1ccc(C2CNC2=O)cc1 | COc1ccc(C2C[N]C2=O)cc1 + [H] | 453 |
| cyclobutyl | O=C1NCC1C1CCC1 | O=C1[N]CC1C1CCC1 + [H] | 453 |
| allyl | C=CCC1CNC1=O | C=CCC1C[N]C1=O + [H] | 453 |
| benzyl | O=C1NCC1Cc1ccccc1 | O=C1[N]CC1Cc1ccccc1 + [H] | 453 |
| tert-butyl | CC(C)(C)C1CNC1=O | CC(C)(C)C1C[N]C1=O + [H] | 453 |
| propynyl | CC#CC1CNC1=O | CC#CC1C[N]C1=O + [H] | 453 |
| acetyl | CC(=O)C1CNC1=O | CC(=O)C1C[N]C1=O + [H] | 454 |
| cyclopropyl | O=C1NCC1C1CC1 | O=C1[N]CC1C1CC1 + [H] | 454 |
| vinyl | C=CC1CNC1=O | C=CC1C[N]C1=O + [H] | 454 |
| hydroxymethyl | O=C1NCC1CO | O=C1[N]CC1CO + [H] | 454 |
| propargyl | C#CCC1CNC1=O | C#CCC1C[N]C1=O + [H] | 454 |
| 2-furyl | O=C1NCC1c1ccco1 | O=C1[N]CC1c1ccco1 + [H] | 454 |
| hydroxy | O=C1NCC1O | O=C1[N]CC1O + [H] | 454 |
| chloro | O=C1NCC1Cl | O=C1[N]CC1Cl + [H] | 454 |
| 4-fluorophenyl | O=C1NCC1c1ccc(F)cc1 | O=C1[N]CC1c1ccc(F)cc1 + [H] | 454 |
| formyl | O=CC1CNC1=O | O=CC1C[N]C1=O + [H] | 454 |
| 4-chlorophenyl | O=C1NCC1c1ccc(Cl)cc1 | O=C1[N]CC1c1ccc(Cl)cc1 + [H] | 454 |
| ethynyl | C#CC1CNC1=O | C#CC1C[N]C1=O + [H] | 455 |
| 2-oxopropyl | CC(=O)CC1CNC1=O | CC(=O)CC1C[N]C1=O + [H] | 455 |
| carboxy | O=C(O)C1CNC1=O | O=C(O)C1C[N]C1=O + [H] | 455 |
| 4-(trifluoromethyl)phenyl | O=C1NCC1c1ccc(C(F)(F)F)cc1 | O=C1[N]CC1c1ccc(C(F)(F)F)cc1 + [H] | 455 |
| carboxymethyl | O=C(O)CC1CNC1=O | O=C(O)CC1C[N]C1=O + [H] | 456 |
| 4-nitrophenyl | O=C1NCC1c1ccc([N+](=O)[O-])cc1 | O=C1[N]CC1c1ccc([N+](=O)[O-])cc1 + [H] | 456 |
| trifluoromethoxy | O=C1NCC1OC(F)(F)F | O=C1[N]CC1OC(F)(F)F + [H] | 456 |
| dihydroxyboryl | O=C1NCC1B(O)O | O=C1[N]CC1B(O)O + [H] | 456 |
| chloromethyl | O=C1NCC1CCl | O=C1[N]CC1CCl + [H] | 456 |
| difluoromethyl | O=C1NCC1C(F)F | O=C1[N]CC1C(F)F + [H] | 457 |
| carbamoyl | NC(=O)C1CNC1=O | NC(=O)C1C[N]C1=O + [H] | 457 |
| trifluoromethyl | O=C1NCC1C(F)(F)F | O=C1[N]CC1C(F)(F)F + [H] | 457 |
| cyanomethyl | N#CCC1CNC1=O | N#CCC1C[N]C1=O + [H] | 458 |
| nitro | O=C1NCC1[N+](=O)[O-] | O=C1[N]CC1[N+](=O)[O-] + [H] | 458 |
| cyano | N#CC1CNC1=O | N#CC1C[N]C1=O + [H] | 459 |
| methylsulfonyl | CS(=O)(=O)C1CNC1=O | CS(=O)(=O)C1C[N]C1=O + [H] | 460 |

| substituent | molecule | product | bond dissociation enthalpy (kJ/mol) |
| --- | --- | --- | --- |
| H | c1coc(C2CO2)c1 | [c]1coc(C2CO2)c1 + [H] | 502 |
| dihydroxyboryl | OB(O)c1ccc(C2CO2)o1 | OB(O)c1[c]cc(C2CO2)o1 + [H] | 502 |
| 2-thienyl | c1csc(-c2ccc(C3CO3)o2)c1 | [c]1cc(C2CO2)oc1-c1cccs1 + [H] | 502 |
| methylthio | CSc1ccc(C2CO2)o1 | CSc1[c]cc(C2CO2)o1 + [H] | 503 |
| mercapto | Sc1ccc(C2CO2)o1 | Sc1[c]cc(C2CO2)o1 + [H] | 503 |
| hydroxymethyl | OCc1ccc(C2CO2)o1 | OCc1[c]cc(C2CO2)o1 + [H] | 503 |
| hydroxy | Oc1ccc(C2CO2)o1 | Oc1[c]cc(C2CO2)o1 + [H] | 509 |

### Hydrolysis of the sulfonate or sulfate with O

| substituent | molecule | product | reaction enthalpy (kJ/mol) |
| --- | --- | --- | --- |
| cyclopropyl | COS(=O)(=O)c1cccc(C2CC2)c1 | CO + O=S(=O)(O)c1cccc(C2CC2)c1 | 19 |
| fluoro | COS(=O)(=O)c1cccc(F)c1 | CO + O=S(=O)(O)c1cccc(F)c1 | 20 |
| methoxycarbonyl | COC(=O)c1cccc(S(=O)(=O)OC)c1 | CO + COC(=O)c1cccc(S(=O)(=O)O)c1 | 20 |
| cyanomethyl | COS(=O)(=O)c1cccc(CC#N)c1 | CO + N#CCc1cccc(S(=O)(=O)O)c1 | 20 |
| cyano | COS(=O)(=O)c1cccc(C#N)c1 | CO + N#Cc1cccc(S(=O)(=O)O)c1 | 20 |
| methylsulfinyl | COS(=O)(=O)c1cccc(S(C)=O)c1 | CO + CS(=O)c1cccc(S(=O)(=O)O)c1 | 22 |
| methoxymethyl | COCc1cccc(S(=O)(=O)OC)c1 | CO + COCc1cccc(S(=O)(=O)O)c1 | 23 |
| trifluoromethoxy | COS(=O)(=O)c1cccc(OC(F)(F)F)c1 | CO + O=S(=O)(O)c1cccc(OC(F)(F)F)c1 | 23 |
| propargyl | C#CCc1cccc(S(=O)(=O)OC)c1 | C#CCc1cccc(S(=O)(=O)O)c1 + CO | 23 |
| dimethylamino | COS(=O)(=O)c1cccc(N(C)C)c1 | CN(C)c1cccc(S(=O)(=O)O)c1 + CO | 23 |
| aminomethyl | COS(=O)(=O)c1cccc(CN)c1 | CO + NCc1cccc(S(=O)(=O)O)c1 | 23 |
| fluoromethyl | COS(=O)(=O)c1cccc(CF)c1 | CO + O=S(=O)(O)c1cccc(CF)c1 | 23 |
| methyl | COS(=O)(=O)c1cccc(C)c1 | CO + Cc1cccc(S(=O)(=O)O)c1 | 23 |
| H | COS(=O)(=O)c1ccccc1 | CO + O=S(=O)(O)c1ccccc1 | 23 |
| oxiranyl | COS(=O)(=O)c1cccc(C2CO2)c1 | CO + O=S(=O)(O)c1cccc(C2CO2)c1 | 23 |
| hydroxymethyl | COS(=O)(=O)c1cccc(CO)c1 | CO + O=S(=O)(O)c1cccc(CO)c1 | 23 |
| ethyl | CCc1cccc(S(=O)(=O)OC)c1 | CCc1cccc(S(=O)(=O)O)c1 + CO | 23 |
| amino | COS(=O)(=O)c1cccc(N)c1 | CO + Nc1cccc(S(=O)(=O)O)c1 | 23 |
| cyclobutyl | COS(=O)(=O)c1cccc(C2CCC2)c1 | CO + O=S(=O)(O)c1cccc(C2CCC2)c1 | 23 |
| 4-aminophenyl | COS(=O)(=O)c1cccc(-c2ccc(N)cc2)c1 | CO + Nc1ccc(-c2cccc(S(=O)(=O)O)c2)cc1 | 23 |
| trimethylsilyl | COS(=O)(=O)c1cccc([Si](C)(C)C)c1 | CO + C[Si](C)(C)c1cccc(S(=O)(=O)O)c1 | 23 |
| methoxy | COc1cccc(S(=O)(=O)OC)c1 | CO + COc1cccc(S(=O)(=O)O)c1 | 23 |
| dihydroxyboryl | COS(=O)(=O)c1cccc(B(O)O)c1 | CO + O=S(=O)(O)c1cccc(B(O)O)c1 | 23 |
| mercapto | COS(=O)(=O)c1cccc(S)c1 | CO + O=S(=O)(O)c1cccc(S)c1 | 23 |
| isopropyl | COS(=O)(=O)c1cccc(C(C)C)c1 | CC(C)c1cccc(S(=O)(=O)O)c1 + CO | 23 |
| 4-methylphenyl | COS(=O)(=O)c1cccc(-c2ccc(C)cc2)c1 | CO + Cc1ccc(-c2cccc(S(=O)(=O)O)c2)cc1 | 23 |
| isopropenyl | C=C(C)c1cccc(S(=O)(=O)OC)c1 | C=C(C)c1cccc(S(=O)(=O)O)c1 + CO | 24 |
| silyl | COS(=O)(=O)c1cccc([SiH3])c1 | CO + O=S(=O)(O)c1cccc([SiH3])c1 | 24 |
| vinyl | C=Cc1cccc(S(=O)(=O)OC)c1 | C=Cc1cccc(S(=O)(=O)O)c1 + CO | 24 |
| formyl | COS(=O)(=O)c1cccc(C=O)c1 | CO + O=Cc1cccc(S(=O)(=O)O)c1 | 24 |
| dimethylphosphino | COS(=O)(=O)c1cccc(P(C)C)c1 | CO + CP(C)c1cccc(S(=O)(=O)O)c1 | 24 |
| phenoxy | COS(=O)(=O)c1cccc(Oc2ccccc2)c1 | CO + O=S(=O)(O)c1cccc(Oc2ccccc2)c1 | 24 |
| trifluoromethyl | COS(=O)(=O)c1cccc(C(F)(F)F)c1 | CO + O=S(=O)(O)c1cccc(C(F)(F)F)c1 | 24 |
| 2-oxopropyl | COS(=O)(=O)c1cccc(CC(C)=O)c1 | CC(=O)Cc1cccc(S(=O)(=O)O)c1 + CO | 24 |
| difluoromethyl | COS(=O)(=O)c1cccc(C(F)F)c1 | CO + O=S(=O)(O)c1cccc(C(F)F)c1 | 24 |
| carbamoyl | COS(=O)(=O)c1cccc(C(N)=O)c1 | CO + NC(=O)c1cccc(S(=O)(=O)O)c1 | 24 |
| chloromethyl | COS(=O)(=O)c1cccc(CCl)c1 | CO + O=S(=O)(O)c1cccc(CCl)c1 | 24 |
| methylsulfonyl | COS(=O)(=O)c1cccc(S(C)(=O)=O)c1 | CO + CS(=O)(=O)c1cccc(S(=O)(=O)O)c1 | 25 |
| acetoxy | COS(=O)(=O)c1cccc(OC(C)=O)c1 | CC(=O)Oc1cccc(S(=O)(=O)O)c1 + CO | 26 |
| carboxymethyl | COS(=O)(=O)c1cccc(CC(=O)O)c1 | CO + O=C(O)Cc1cccc(S(=O)(=O)O)c1 | 26 |